Calculated tautomeric equilibria (gas phase, 298.15 K, from a machine-learned potential, ±0.5 kcal/mol):

tautomer A: tautomer B | ΔH (A to B) (kcal/mol) | ΔG (A to B) (kcal/mol)
O=[N+]([O-])C1CCCC(=C(O)O)O1: O=C(O)C1CCCC([N+](=O)[O-])O1 | -24.5 | -23.6
[O-][N+](O)=C1CCCC(=C(O)O)O1: O=C(O)C1CCCC([N+](=O)[O-])O1 | -35.0 | -34.7
O=C(O)C1CCCC(=[N+]([O-])O)O1: O=C(O)C1CCCC([N+](=O)[O-])O1 | -14.5 | -13.8
OC(O)=C1CCCCO1: O=C(O)C1CCCCO1 | -23.9 | -23.1
OC=C1CCCC(Br)O1: O=CC1CCCC(Br)O1 | -8.2 | -8.4